Electron affinities of radicals, calculated (gas phase, 298.15 K, ±2 kJ/mol):

radical: anion, electron affinity (kJ/mol)
- [CH2]C(=O)Nc1nc(C=O)c[nH]1: [CH2-]C(=O)Nc1nc(C=O)c[nH]1, 248.9
- CC(=O)[N]c1nc(C=O)c[nH]1: CC(=O)[N-]c1nc(C=O)c[nH]1, 313.8
- CC(=O)NC1=NC(C=O)=C[N]1: CC(=O)Nc1nc(C=O)c[n-]1, 317.6
- [CH2]C(=O)Nc1nc(Cc2ccccc2)c[nH]1: [CH2-]C(=O)Nc1nc(Cc2ccccc2)c[nH]1, 217.5
- CC(=O)[N]c1nc(Cc2ccccc2)c[nH]1: CC(=O)[N-]c1nc(Cc2ccccc2)c[nH]1, 268.1
- CC(=O)NC1=NC(Cc2ccccc2)=C[N]1: CC(=O)Nc1nc(Cc2ccccc2)c[n-]1, 253.6
- [CH2]C(=O)Nc1nc(F)c[nH]1: [CH2-]C(=O)Nc1nc(F)c[nH]1, 229.3
- CC(=O)[N]c1nc(F)c[nH]1: CC(=O)[N-]c1nc(F)c[nH]1, 278.7
- CC(=O)NC1=NC(F)=C[N]1: CC(=O)Nc1nc(F)c[n-]1, 261.8